Calculated bond dissociation enthalpy by substituent (gas phase, 298.15 K, ±2 kJ/mol)

substituent: molecule; product; bond dissociation enthalpy (kJ/mol)
dimethylamino: CN(C)c1ccc(O)s1; CN(C)c1c[c]c(O)s1 + [H]; 484.8
tert-butyl: CC(C)(C)c1ccc(O)s1; CC(C)(C)c1c[c]c(O)s1 + [H]; 485.6
cyclopropyl: Oc1ccc(C2CC2)s1; Oc1[c]cc(C2CC2)s1 + [H]; 485.8
isopropyl: CC(C)c1ccc(O)s1; CC(C)c1c[c]c(O)s1 + [H]; 486.0
methyl: Cc1ccc(O)s1; Cc1c[c]c(O)s1 + [H]; 486.2
hydroxymethyl: OCc1ccc(O)s1; OCc1c[c]c(O)s1 + [H]; 487.0
fluoro: Oc1ccc(F)s1; Oc1[c]cc(F)s1 + [H]; 487.2
nitro: O=[N+]([O-])c1ccc(O)s1; O=[N+]([O-])c1c[c]c(O)s1 + [H]; 489.3